**Conformers (calculated, isolated molecules, atoms numbered as in the SMILES, hydrogens last, ±0.1 kcal/mol)**

CCCOB(O)[C@H]1CC[C@@H]([C@H](C)[C@@H]2CCNN2C#N)C1

conformer: shape | relative energy (kcal/mol)
1: C1-C2-C3-O4 180°; C2-C3-O4-B5 -160°; C3-O4-B5-O6 -8°; O4-B5-O6-H28 177°; O4-B5-C7-C8 -128° | 0.00
2: C1-C2-C3-O4 -66°; C2-C3-O4-B5 115°; C3-O4-B5-O6 179°; O4-B5-O6-H28 -1°; O4-B5-C7-C8 80° | 0.00
3: C1-C2-C3-O4 179°; C2-C3-O4-B5 -166°; C3-O4-B5-O6 -10°; O4-B5-O6-H28 2°; O4-B5-C7-C8 -130° | 0.52
4: C1-C2-C3-O4 63°; C2-C3-O4-B5 -168°; C3-O4-B5-O6 -2°; O4-B5-O6-H28 -180°; O4-B5-C7-C8 -78° | 0.83
5: C1-C2-C3-O4 -60°; C2-C3-O4-B5 -85°; C3-O4-B5-O6 -5°; O4-B5-O6-H28 1°; O4-B5-C7-C8 -85° | 2.61

CC(C)(C)[SiH2]OCBr

1: C1-C2-Si5-O6 -61°; C2-Si5-O6-C7 156°; Si5-O6-C7-Br8 68° | 0.00
2: C1-C2-Si5-O6 -60°; C2-Si5-O6-C7 -179°; Si5-O6-C7-Br8 179° | 2.43

OCNN[C@]12C[C@]3(Br)COCS[C@H]3C[C@H]1S2

1: H17-O1-C2-N3 -164°; O1-C2-N3-N4 61°; C2-N3-N4-C5 169°; N3-N4-C5-C6 -65° | 0.00
2: H17-O1-C2-N3 58°; O1-C2-N3-N4 -71°; C2-N3-N4-C5 161°; N3-N4-C5-C6 -62° | 1.70
3: H17-O1-C2-N3 56°; O1-C2-N3-N4 -178°; C2-N3-N4-C5 164°; N3-N4-C5-C6 -64° | 2.14
4: H17-O1-C2-N3 -165°; O1-C2-N3-N4 53°; C2-N3-N4-C5 91°; N3-N4-C5-C6 67° | 2.64

OCNN[C@]12C[C@]3(Br)COCS[C@@H]3C[C@H]1S2

1: H17-O1-C2-N3 -158°; O1-C2-N3-N4 61°; C2-N3-N4-C5 169°; N3-N4-C5-C6 -62° | 0.00
2: H17-O1-C2-N3 60°; O1-C2-N3-N4 -71°; C2-N3-N4-C5 159°; N3-N4-C5-C6 -59° | 2.14
3: H17-O1-C2-N3 75°; O1-C2-N3-N4 -60°; C2-N3-N4-C5 -148°; N3-N4-C5-C6 70° | 3.72
4: H17-O1-C2-N3 63°; O1-C2-N3-N4 -66°; C2-N3-N4-C5 145°; N3-N4-C5-C6 64° | 5.31
5: H17-O1-C2-N3 76°; O1-C2-N3-N4 -59°; C2-N3-N4-C5 -147°; N3-N4-C5-C6 71° | 5.52

Oc1cscn1

1: H7-O1-C2-C3 179° | 0.00
2: H7-O1-C2-C3 1° | 3.28

9
Oc1cscn1 conformer 1, 0.00 kcal/mol
O -0.954 1.643 -0.664
C -0.274 0.548 -0.273
C 0.794 0.026 -0.943
S 1.350 -1.354 -0.098
C 0.124 -1.126 1.069
N -0.657 -0.100 0.865
H -1.654 1.777 -0.017
H 1.252 0.378 -1.848
H 0.019 -1.793 1.909

9
Oc1cscn1 conformer 2, 3.28 kcal/mol
O -1.326 1.507 0.121
C -0.455 0.476 0.059
C 0.744 0.434 -0.597
S 1.458 -1.103 -0.359
C 0.107 -1.560 0.590
N -0.816 -0.652 0.731
H -0.979 2.238 -0.395
H 1.221 1.201 -1.182
H 0.045 -2.541 1.032

CCCN=[N+]=[N-]

1: C1-C2-C3-N4 -61°; C2-C3-N4-N5 -63° | 0.00
2: C1-C2-C3-N4 -179°; C2-C3-N4-N5 -67° | 0.03
3: C1-C2-C3-N4 -64°; C2-C3-N4-N5 178° | 0.08
4: C1-C2-C3-N4 180°; C2-C3-N4-N5 180° | 0.25

13
CCCN=[N+]=[N-] conformer 1, 0.00 kcal/mol
C -1.076 0.684 -0.930
C -0.643 0.266 0.468
C 0.863 0.326 0.660
N 1.597 -0.576 -0.254
N 1.345 -1.769 -0.085
N 1.187 -2.892 -0.019
H -0.773 1.711 -1.136
H -2.157 0.624 -1.038
H -0.623 0.045 -1.686
H -1.102 0.916 1.215
H -0.991 -0.747 0.684
H 1.133 0.093 1.692
H 1.240 1.319 0.429

13
CCCN=[N+]=[N-] conformer 2, 0.03 kcal/mol
C -0.815 -1.277 0.968
C -0.309 -0.501 -0.240
C -0.009 0.943 0.120
N 0.462 1.739 -1.030
N 1.568 1.397 -1.451
N 2.578 1.173 -1.920
H -0.074 -1.284 1.766
H -1.727 -0.830 1.363
H -1.035 -2.310 0.707
H -1.049 -0.517 -1.041
H 0.596 -0.970 -0.632
H -0.911 1.445 0.462
H 0.726 0.991 0.928

13
CCCN=[N+]=[N-] conformer 3, 0.08 kcal/mol
C -1.696 -0.134 -0.040
C -0.577 0.895 -0.091
C 0.781 0.267 -0.328
N 1.103 -0.600 0.826
N 2.171 -1.203 0.718
N 3.134 -1.805 0.722
H -2.659 0.344 0.127
H -1.754 -0.689 -0.977
H -1.525 -0.848 0.764
H -0.540 1.458 0.843
H -0.760 1.613 -0.891
H 1.551 1.035 -0.430
H 0.770 -0.332 -1.243

13
CCCN=[N+]=[N-] conformer 4, 0.25 kcal/mol
C 0.965 -0.333 -1.613
C -0.188 -0.586 -0.654
C -0.097 0.307 0.563
N -1.239 0.015 1.453
N -1.253 0.689 2.483
N -1.364 1.255 3.461
H 0.892 -0.971 -2.491
H 0.971 0.703 -1.953
H 1.925 -0.532 -1.135
H -0.190 -1.626 -0.326
H -1.143 -0.408 -1.150
H -0.121 1.359 0.266
H 0.841 0.128 1.096